Distorted molecules: calculated positions (Å), relaxed positions (Å), forces (eV/Å, ±0.009) and work on the way back, half of force times distance (eV); atoms in the order of the SMILES, hydrogens last

CC#CC[C@](O)(C#N)Oc1ccccc1

Positions:
C1 2.538 -3.848 0.719
C2 2.385 -2.458 -0.066
C3 2.309 -1.527 -0.572
C4 2.114 -0.274 -1.294
C5 0.631 0.128 -1.251
O6 -0.192 -0.911 -1.670
C7 0.418 1.260 -2.191
N8 0.340 2.157 -2.916
O9 0.394 0.527 0.070
C10 -0.824 1.071 0.428
C11 -0.844 1.642 1.697
C12 -2.010 2.221 2.173
C13 -3.157 2.238 1.386
C14 -3.124 1.665 0.123
C15 -1.963 1.071 -0.369
H16 2.557 -4.687 0.026
H17 3.464 -3.856 1.290
H18 1.710 -3.992 1.410
H19 2.703 0.532 -0.859
H20 2.403 -0.389 -2.338
H21 0.130 -1.706 -1.226
H22 0.061 1.625 2.288
H23 -2.019 2.664 3.159
H24 -4.065 2.692 1.754
H25 -4.009 1.670 -0.498
H26 -1.967 0.609 -1.342

Relaxed positions:
C1 2.538 -3.848 0.719
C2 2.396 -2.585 0.002
C3 2.309 -1.527 -0.572
C4 2.114 -0.274 -1.294
C5 0.631 0.128 -1.251
O6 -0.192 -0.911 -1.670
C7 0.418 1.260 -2.191
N8 0.340 2.157 -2.916
O9 0.394 0.527 0.070
C10 -0.824 1.071 0.428
C11 -0.844 1.642 1.697
C12 -2.010 2.221 2.173
C13 -3.157 2.238 1.386
C14 -3.124 1.665 0.123
C15 -1.963 1.071 -0.369
H16 2.557 -4.687 0.026
H17 3.464 -3.856 1.290
H18 1.710 -3.992 1.410
H19 2.703 0.532 -0.859
H20 2.403 -0.389 -2.338
H21 0.130 -1.706 -1.226
H22 0.061 1.625 2.288
H23 -2.019 2.664 3.159
H24 -4.065 2.692 1.754
H25 -4.009 1.670 -0.498
H26 -1.967 0.609 -1.342

Forces:
C1 -0.248 2.348 -1.330
C2 1.993 -22.337 12.237
C3 -1.714 19.331 -10.549
C4 0.044 0.078 0.012
C5 0.102 0.005 -0.001
O6 0.001 -0.020 0.008
C7 -0.014 0.016 0.006
N8 -0.001 -0.013 0.001
O9 0.011 -0.025 -0.018
C10 -0.024 0.017 0.001
C11 -0.001 0.008 0.026
C12 0.040 -0.004 0.022
C13 -0.026 -0.008 -0.023
C14 -0.013 0.012 -0.016
C15 -0.009 -0.004 0.012
H16 -0.024 0.215 -0.111
H17 -0.032 0.189 -0.114
H18 -0.022 0.202 -0.114
H19 -0.027 -0.018 -0.032
H20 -0.009 0.009 0.009
H21 -0.035 0.006 -0.014
H22 -0.012 0.000 -0.007
H23 -0.001 -0.001 -0.006
H24 0.001 0.001 0.000
H25 0.017 -0.003 0.012
H26 0.002 -0.002 -0.009

Work:
C1 0.000
C2 1.845
C3 0.000
C4 0.000
C5 0.000
O6 0.000
C7 0.000
N8 0.000
O9 0.000
C10 0.000
C11 0.000
C12 0.000
C13 0.000
C14 0.000
C15 0.000
H16 0.000
H17 0.000
H18 0.000
H19 0.000
H20 0.000
H21 0.000
H22 0.000
H23 0.000
H24 0.000
H25 0.000
H26 0.000

Sum of the work: 1.845 eV. Energy above the relaxed shape: 1.659 eV

Nc1ccc([C@@H]2CC[C@@H]([SiH3])CC2)cc1

Positions:
N1 3.947 -1.631 3.523
C2 2.879 -1.306 2.735
C3 1.938 -2.301 2.346
C4 0.878 -1.994 1.436
C5 0.821 -0.701 0.905
C6 -0.283 -0.380 -0.085
C7 0.272 -0.035 -1.511
C8 -0.874 0.261 -2.439
C9 -1.743 1.394 -1.963
Si10 -3.161 1.727 -3.161
C11 -2.320 1.016 -0.555
C12 -1.203 0.707 0.425
C13 1.767 0.235 1.287
C14 2.768 -0.031 2.162
H15 4.277 -0.808 4.056
H16 3.730 -2.395 4.170
H17 2.065 -3.322 2.770
H18 0.231 -2.771 1.181
H19 -0.931 -1.278 -0.228
H20 0.882 0.815 -1.404
H21 0.881 -0.864 -1.844
H22 -1.464 -0.646 -2.593
H23 -0.473 0.534 -3.437
H24 -1.178 2.271 -1.873
H25 -4.008 2.812 -2.695
H26 -4.017 0.531 -3.319
H27 -2.620 2.120 -4.470
H28 -2.994 0.116 -0.666
H29 -2.970 1.838 -0.198
H30 -1.660 0.452 1.415
H31 -0.626 1.619 0.580
H32 1.682 1.242 0.854
H33 3.444 0.723 2.452

Relaxed positions:
N1 3.945 -1.643 3.565
C2 2.881 -1.328 2.711
C3 1.953 -2.297 2.338
C4 0.936 -1.989 1.443
C5 0.808 -0.717 0.890
C6 -0.297 -0.398 -0.085
C7 0.250 -0.037 -1.469
C8 -0.872 0.268 -2.457
C9 -1.790 1.384 -1.945
Si10 -3.170 1.751 -3.156
C11 -2.337 1.020 -0.560
C12 -1.214 0.717 0.427
C13 1.746 0.245 1.269
C14 2.766 -0.049 2.162
H15 4.306 -0.853 4.074
H16 3.754 -2.412 4.186
H17 2.029 -3.297 2.746
H18 0.224 -2.759 1.170
H19 -0.907 -1.301 -0.197
H20 0.897 0.842 -1.378
H21 0.873 -0.853 -1.838
H22 -1.466 -0.640 -2.612
H23 -0.451 0.535 -3.428
H24 -1.191 2.298 -1.845
H25 -4.024 2.852 -2.661
H26 -4.011 0.546 -3.331
H27 -2.619 2.132 -4.475
H28 -2.982 0.138 -0.650
H29 -2.964 1.827 -0.172
H30 -1.624 0.433 1.398
H31 -0.621 1.624 0.584
H32 1.685 1.247 0.862
H33 3.484 0.714 2.434

Forces:
N1 0.978 0.248 1.963
C2 -1.736 -0.630 -1.676
C3 -0.116 0.314 -0.040
C4 2.925 1.086 1.629
C5 -1.089 -1.128 -0.511
C6 0.026 -0.641 -0.587
C7 -1.169 -0.980 1.491
C8 0.598 -0.004 -1.529
C9 -2.103 -1.564 0.774
Si10 0.379 -0.234 0.017
C11 -0.769 -0.006 -0.836
C12 -0.662 0.408 0.740
C13 -0.951 1.214 -1.114
C14 0.071 -1.235 0.819
H15 -0.141 -0.950 -0.445
H16 0.282 0.467 -0.350
H17 -0.249 0.807 -0.408
H18 -1.131 -0.848 -0.526
H19 0.552 0.302 0.225
H20 0.987 1.201 -0.013
H21 0.142 -0.168 -0.188
H22 -0.124 -0.017 0.053
H23 -0.093 -0.262 0.320
H24 0.977 1.434 0.188
H25 -0.260 0.365 0.228
H26 0.082 -0.055 0.008
H27 0.035 -0.027 -0.190
H28 0.649 0.754 0.062
H29 0.349 -0.359 0.030
H30 0.554 -0.007 -0.685
H31 0.097 0.162 0.096
H32 0.137 -0.420 0.242
H33 0.772 0.773 0.210

Work:
N1 0.039
C2 0.025
C3 0.000
C4 0.093
C5 0.020
C6 0.006
C7 0.045
C8 0.014
C9 0.064
Si10 -0.004
C11 0.009
C12 0.006
C13 0.026
C14 0.011
H15 0.015
H16 -0.003
H17 0.019
H18 0.002
H19 0.007
H20 0.023
H21 -0.002
H22 0.000
H23 0.000
H24 0.016
H25 0.013
H26 0.000
H27 0.000
H28 0.013
H29 0.003
H30 0.016
H31 0.001
H32 0.000
H33 0.010

Sum of the work: 0.487 eV. Energy above the relaxed shape: 0.484 eV

c1cc([C@H]2COCO2)ccn1

Positions:
C1 -1.800 -1.053 -1.831
C2 -0.953 -0.895 -0.702
C3 0.026 -0.043 -0.636
C4 0.924 0.088 0.529
C5 0.568 1.148 1.543
O6 0.990 0.616 2.713
C7 0.874 -0.720 2.575
O8 1.081 -1.068 1.206
C9 0.277 0.756 -1.798
C10 -0.637 0.736 -2.882
N11 -1.596 -0.251 -2.920
H12 -2.560 -1.817 -1.839
H13 -1.115 -1.704 0.131
H14 1.951 0.407 0.171
H15 -0.648 1.102 1.511
H16 0.848 2.161 1.377
H17 -0.154 -1.040 2.870
H18 1.588 -1.252 3.351
H19 1.026 1.492 -1.798
H20 -0.532 1.347 -3.671

Relaxed positions:
C1 -1.771 -1.019 -1.823
C2 -0.943 -0.977 -0.707
C3 0.093 -0.051 -0.678
C4 0.988 0.099 0.517
C5 0.478 1.132 1.527
O6 0.986 0.637 2.751
C7 0.793 -0.744 2.642
O8 1.052 -1.094 1.292
C9 0.249 0.782 -1.779
C10 -0.635 0.664 -2.845
N11 -1.637 -0.217 -2.883
H12 -2.580 -1.735 -1.871
H13 -1.088 -1.664 0.114
H14 1.998 0.360 0.191
H15 -0.617 1.143 1.537
H16 0.860 2.135 1.363
H17 -0.242 -1.009 2.890
H18 1.495 -1.256 3.295
H19 1.050 1.510 -1.819
H20 -0.532 1.305 -3.711

Forces:
C1 2.323 2.363 -0.835
C2 -4.438 -5.576 1.339
C3 3.132 3.323 -1.845
C4 3.023 2.334 -2.309
C5 -5.428 -0.674 -1.074
O6 1.645 1.170 1.481
C7 -0.109 -3.213 2.490
O8 0.053 -1.494 2.344
C9 -2.416 -0.165 -0.154
C10 0.177 -4.359 4.703
N11 -0.816 0.003 0.549
H12 -0.096 0.053 -0.342
H13 0.344 1.894 -1.349
H14 -0.804 -0.394 -0.230
H15 2.196 0.542 0.322
H16 0.599 0.510 -0.090
H17 0.343 0.096 -0.357
H18 -1.001 0.958 -1.990
H19 1.093 0.736 0.085
H20 0.181 1.892 -2.736

Work:
C1 0.071
C2 0.203
C3 0.130
C4 0.123
C5 0.258
O6 0.037
C7 0.126
O8 0.119
C9 0.030
C10 0.244
N11 0.027
H12 0.009
H13 0.054
H14 -0.012
H15 0.049
H16 -0.002
H17 -0.017
H18 0.100
H19 0.019
H20 0.015

Sum of the work: 1.584 eV. Energy above the relaxed shape: 1.604 eV

O=CN(Cc1ccccc1)C(=O)O

Positions:
O1 2.777 0.563 -1.155
C2 2.681 -0.149 -0.186
N3 1.693 0.024 0.774
C4 0.713 1.105 0.599
C5 -0.505 0.654 -0.163
C6 -0.608 0.672 -1.504
C7 -1.638 0.279 -2.262
C8 -2.747 -0.211 -1.581
C9 -2.737 -0.268 -0.191
C10 -1.620 0.163 0.516
C11 1.546 -0.810 1.862
O12 0.690 -0.684 2.699
O13 2.475 -1.786 1.892
H14 3.355 -0.981 0.024
H15 1.228 1.896 0.062
H16 0.441 1.451 1.592
H17 0.346 1.088 -2.081
H18 -1.644 0.328 -3.341
H19 -3.616 -0.545 -2.129
H20 -3.598 -0.646 0.342
H21 -1.603 0.113 1.597
H22 2.282 -2.295 2.687

Relaxed positions:
O1 2.777 0.563 -1.155
C2 2.681 -0.149 -0.186
N3 1.693 0.024 0.774
C4 0.713 1.105 0.599
C5 -0.505 0.654 -0.163
C6 -0.521 0.710 -1.556
C7 -1.638 0.279 -2.262
C8 -2.747 -0.211 -1.581
C9 -2.737 -0.268 -0.191
C10 -1.620 0.163 0.516
C11 1.546 -0.810 1.862
O12 0.690 -0.684 2.699
O13 2.475 -1.786 1.892
H14 3.355 -0.981 0.024
H15 1.228 1.896 0.062
H16 0.441 1.451 1.592
H17 0.346 1.088 -2.081
H18 -1.644 0.328 -3.341
H19 -3.616 -0.545 -2.129
H20 -3.598 -0.646 0.342
H21 -1.603 0.113 1.597
H22 2.282 -2.295 2.687

Forces:
O1 0.007 -0.015 0.036
C2 0.030 0.004 -0.064
N3 -0.047 0.023 0.001
C4 0.012 -0.022 -0.186
C5 -0.801 -0.422 2.146
C6 5.538 2.429 -3.137
C7 -2.254 -0.914 -0.447
C8 -0.443 -0.179 -0.112
C9 0.030 0.009 -0.016
C10 -0.100 -0.069 0.493
C11 0.036 -0.041 0.010
O12 -0.009 0.009 0.002
O13 -0.019 0.033 0.001
H14 -0.006 0.005 0.006
H15 0.014 0.025 -0.030
H16 -0.031 -0.019 -0.035
H17 -2.012 -0.874 1.217
H18 0.177 0.069 0.089
H19 -0.058 -0.025 0.026
H20 -0.002 0.002 0.001
H21 -0.059 -0.021 0.000
H22 -0.004 -0.007 -0.002

Work:
O1 0.000
C2 0.000
N3 0.000
C4 0.000
C5 0.000
C6 0.369
C7 0.000
C8 0.000
C9 0.000
C10 0.000
C11 0.000
O12 0.000
O13 0.000
H14 0.000
H15 0.000
H16 0.000
H17 0.000
H18 0.000
H19 0.000
H20 0.000
H21 0.000
H22 0.000

Sum of the work: 0.369 eV. Energy above the relaxed shape: 0.386 eV